Conformers, computed (isolated molecules, atoms numbered as in the SMILES, hydrogens last, ±0.004 eV):

**O=C[C@@H]1C(=O)NC(=O)[C@H]1CCO**

| conformer | shape | relative energy (eV) |
| --- | --- | --- |
| 1 | O1-C2-C3-C4 140°; C7-C9-C10-C11 -176°; C9-C10-C11-O12 59°; C10-C11-O12-H21 -83°; hydrogen bond O12-H···O1 2.06 Å | 0.000 |
| 2 | O1-C2-C3-C4 130°; C7-C9-C10-C11 72°; C9-C10-C11-O12 -45°; C10-C11-O12-H21 -59° | 0.033 |
| 3 | O1-C2-C3-C4 128°; C7-C9-C10-C11 -67°; C9-C10-C11-O12 81°; C10-C11-O12-H21 -63°; hydrogen bond O12-H···O8 1.91 Å | 0.049 |
| 4 | O1-C2-C3-C4 131°; C7-C9-C10-C11 80°; C9-C10-C11-O12 -46°; C10-C11-O12-H21 -173° | 0.094 |
| 5 | O1-C2-C3-C4 131°; C7-C9-C10-C11 -172°; C9-C10-C11-O12 -179°; C10-C11-O12-H21 -178° | 0.123 |

**CP(C)C/C(O)=C/[Si](C)(C)C**

| conformer | shape | relative energy (eV) |
| --- | --- | --- |
| 1 | C1-P2-C4-C5 -175°; P2-C4-C5-O6 -57°; C4-C5-O6-H20 17°; C5-C7-Si8-C9 60° | 0.000 |
| 2 | C1-P2-C4-C5 -41°; P2-C4-C5-O6 88°; C4-C5-O6-H20 177°; C5-C7-Si8-C9 172° | 0.047 |
| 3 | C1-P2-C4-C5 -59°; P2-C4-C5-O6 -87°; C4-C5-O6-H20 178°; C5-C7-Si8-C9 -62° | 0.049 |
| 4 | C1-P2-C4-C5 176°; P2-C4-C5-O6 69°; C4-C5-O6-H20 -179°; C5-C7-Si8-C9 118° | 0.053 |
| 5 | C1-P2-C4-C5 -177°; P2-C4-C5-O6 -78°; C4-C5-O6-H20 178°; C5-C7-Si8-C9 64° | 0.080 |